# Computed electron affinities of radicals (gas phase, 298.15 K, machine-learned potential, ±2 kJ/mol)

radical: anion, electron affinity (kJ/mol)
- C[CH]C(=O)CC(=O)OC(C)=O: C[CH-]C(=O)CC(=O)OC(C)=O, 232
- CCC(=O)[CH]C(=O)OC(C)=O: CCC(=O)[CH-]C(=O)OC(C)=O, 319
- [CH2]C(=O)OC(=O)CC(=O)CC: [CH2-]C(=O)OC(=O)CC(=O)CC, 263
- C[CH]C(=O)CC(N)=O: C[CH-]C(=O)CC(N)=O, 221
- CCC(=O)[CH]C(N)=O: CCC(=O)[CH-]C(N)=O, 268
- CCC(=O)CC([NH])=O: CCC(=O)CC([NH-])=O, 308
- CN(C)C(=O)[CH]C(=O)CCl: CN(C)C(=O)[CH-]C(=O)CCl, 273
- CN(C)C(=O)CC(=O)[CH]Cl: CN(C)C(=O)CC(=O)[CH-]Cl, 226
- CN(C)C(=O)[CH]C(N)=O: CN(C)C(=O)[CH-]C(N)=O, 240
- CN(C)C(=O)CC([NH])=O: CN(C)C(=O)CC([NH-])=O, 305